Isomers (calculated, gas phase, 298.15 K, machine-learned potential, ±0.9 kJ/mol):

C5H9BO5:

| isomer | relative enthalpy (kJ/mol) |
| --- | --- |
| COC(=O)C/C(O)=C\B(O)O | 5.8 |
| COC(=O)C/C(O)=C/B(O)O | 0.0 |

C10H10F2S:

| isomer | relative enthalpy (kJ/mol) |
| --- | --- |
| CSc1cccc(/C=C\C(F)F)c1 | 6.2 |
| CSc1cccc(/C=C/C(F)F)c1 | 0.0 |

C7H13NO2:

| isomer | relative enthalpy (kJ/mol) |
| --- | --- |
| CC(=O)CCO/C=C\CN | 5.3 |
| CC(=O)CCO/C=C/CN | 0.0 |

C7H7NO:

| isomer | relative enthalpy (kJ/mol) |
| --- | --- |
| N=C/C=C\c1ccco1 | 9.3 |
| N=C/C=C/c1ccco1 | 0.0 |

C17H20N2O2S:

| isomer | relative enthalpy (kJ/mol) |
| --- | --- |
| O=C(C[C@H]1CCN[C@@H]2COC[C@H]2C1)c1cccc2nscc12 | 12.3 |
| O=C(C[C@H]1CCN[C@H]2COC[C@@H]2C1)c1cccc2nscc12 | 10.6 |
| O=C(C[C@H]1CCN[C@@H]2COC[C@@H]2C1)c1cccc2nscc12 | 6.7 |
| O=C(C[C@H]1CCN[C@H]2COC[C@H]2C1)c1cccc2nscc12 | 0.0 |

C6H10O2:

| isomer | relative enthalpy (kJ/mol) |
| --- | --- |
| CCO[C@H]1C[C@H]1C=O | 5.1 |
| CCO[C@H]1C[C@@H]1C=O | 0.0 |